Torsional energies, calculated (gas phase, the rest relaxed at each angle, atoms numbered as in the SMILES, hydrogens last, ±0.4 kJ/mol)

**FC(F)(F)[C@@H]1CO1**

F1-C2-C5-C6 angle (degrees)	energy (kJ/mol)
0	3
15	0
30	0
45	3
60	8
75	12
90	12
105	9
120	4
135	0
150	0
165	3
180	7
195	12
210	12
225	8
240	3
255	0
270	0
285	3
300	8
315	12
330	12
345	8

**FC(F)(F)c1ccc[nH]1**

F1-C2-C5-C6 angle (degrees)	energy (kJ/mol)
0	0
15	0
30	0
45	1
60	1
75	1
90	0
105	0
120	0
135	0
150	0
165	1
180	1
195	1
210	0
225	0
240	0
255	0
270	0
285	1
300	1
315	1
330	0
345	0

**CC(C)[C@@H]1C[C@@H]1[S@@](C)=O**

C1-C2-C4-C5 angle (degrees)	energy (kJ/mol)
0	15
15	16
30	17
45	18
60	19
75	24
90	28
105	27
120	21
135	15
150	14
165	15
180	19
195	24
210	28
225	27
240	17
255	6
270	0
285	0
300	5
315	12
330	16
345	15